Conformers of C[C@@]1(Cl)CCCCC[C@H]1Oc1nncc(C(F)F)n1 (computed, gas phase, atoms numbered as in the SMILES, hydrogens last, ±0.004 eV)

{"conformer": "1", "shape": "C8-C9-O10-C11 -81°; C9-O10-C11-N12 4°; C14-C15-C16-F17 59°", "delta_e_ev": 0.000}
{"conformer": "2", "shape": "C8-C9-O10-C11 -80°; C9-O10-C11-N12 3°; C14-C15-C16-F17 -73°", "delta_e_ev": 0.002}
{"conformer": "3", "shape": "C8-C9-O10-C11 -85°; C9-O10-C11-N12 1°; C14-C15-C16-F17 -67°", "delta_e_ev": 0.060}
{"conformer": "4", "shape": "C8-C9-O10-C11 -80°; C9-O10-C11-N12 -180°; C14-C15-C16-F17 47°", "delta_e_ev": 0.066}
{"conformer": "5", "shape": "C8-C9-O10-C11 -85°; C9-O10-C11-N12 179°; C14-C15-C16-F17 -65°", "delta_e_ev": 0.105}